## Calculated bond strengths of CC(=O)Sc1nnns1 (gas phase, 298.15 K, from a machine-learned potential, ±0.02 eV)

bond	radicals formed	bond dissociation enthalpy (eV)
C-S	acetyl radical (C[C]=O) + [S]c1nnns1	3.165
C-C	methyl radical ([CH3]) + O=[C]Sc1nnns1	3.792
C-S	CC(=O)[S] + [c]1nnns1	3.992
C-H	[CH2]C(=O)Sc1nnns1 + hydrogen atom ([H])	4.206